Calculated geometry (gas phase, Å, at the energy minimum):

CN(C)CC(=O)Br, C4H8BrNO

15
CN(C)CC(=O)Br C4H8BrNO
H 1.8775 -1.4636 0.6368
C 1.2407 0.6826 -0.7707
H 1.2161 1.4610 0.0005
C 0.8440 -1.1457 0.7620
H 0.7815 -0.5145 1.6558
H 0.2323 -2.0336 0.9156
C -1.5288 0.7791 0.5286
Br -3.4875 1.0232 0.2982
H -1.2715 0.1928 -1.4784
C -0.9904 -0.2073 -0.5023
H 0.9086 1.1130 -1.7147
N 0.4141 -0.4680 -0.4489
H -1.5599 -1.1285 -0.3636
H 2.2704 0.3514 -0.8927
O -0.9471 1.3584 1.3738

Rotational constants (GHz): 4.470, 0.757, 0.747

CN(C)CC(=O)C1CC1, C7H13NO

22
CN(C)CC(=O)C1CC1 C7H13NO
H 2.1412 -1.7798 2.1073
H 0.6291 1.4297 -2.9613
H 0.0699 3.4120 -1.5066
C -0.6012 2.5676 -1.5115
H -1.4199 -0.9692 1.3794
H -0.0705 -2.7324 0.2941
H 0.4893 -2.1211 2.6568
O -2.2599 0.4207 -0.4973
H 0.2824 -1.5469 -0.9793
C -0.2706 1.4001 -2.3670
H 0.9075 1.2762 -0.4711
H -1.6476 2.7817 -1.3559
H 1.6103 -2.3555 -0.1433
C 0.6164 -1.9303 -0.0157
N 0.6708 -0.8516 0.9573
C -0.0953 1.2940 -0.8663
C 1.1498 -1.3485 2.2343
C -0.6376 -0.2454 1.1092
H -1.1000 0.8416 -2.7739
C -1.1003 0.4820 -0.1409
H -0.5819 0.5025 1.9057
H 1.2182 -0.5274 2.9461

Rotational constants (GHz): 3.068, 0.947, 0.889

CN(C)CC(=O)CCl, C5H10ClNO

18
CN(C)CC(=O)CCl C5H10ClNO
C 2.0388 0.3628 0.2500
Cl -1.7146 2.6063 0.2553
H 2.0177 1.3143 0.7776
H 2.6834 0.4648 -0.6211
H -0.0294 -1.0234 1.5397
H -3.1280 0.9357 -0.6259
O -2.4418 -0.9279 0.8686
C -2.0613 1.0049 -0.4471
H 1.3501 -1.0951 -1.8229
C 0.7102 -1.2173 -0.9512
N 0.6962 0.0166 -0.1826
H 2.4737 -0.3991 0.9138
H -1.4944 0.9373 -1.3711
C -1.6422 -0.0965 0.5078
H -0.2954 -1.4588 -1.2960
C -0.1952 -0.1081 0.9558
H -0.0463 0.7527 1.6098
H 1.0786 -2.0692 -0.3607

Rotational constants (GHz): 2.171, 1.174, 0.893

CN(C)CC(=O)[S@@](C)=O, C5H11NO2S

20
CN(C)CC(=O)[S@@](C)=O C5H11NO2S
H -1.6960 -0.4608 2.0824
H 3.4973 -0.0136 0.9222
C -1.3628 1.3631 0.2253
O 0.9931 0.9731 -2.1750
H -1.4068 1.7687 1.2343
C -1.6010 -0.8749 1.0801
C 0.7564 0.0154 -1.4918
C 2.6035 0.3241 0.4045
H -1.0981 -1.8369 1.1477
H -2.6107 -1.0202 0.6697
N -0.8004 0.0244 0.2673
O 1.6134 -2.1109 -0.0338
H -2.3767 1.3710 -0.2008
H -0.5648 -1.5845 -1.0379
H -1.3584 -0.1689 -1.7963
H 1.7662 0.4350 1.0890
C -0.5981 -0.4976 -1.0779
H 2.8034 1.2426 -0.1438
H -0.7333 2.0119 -0.3816
S 2.1734 -0.9610 -0.7836

Rotational constants (GHz): 1.926, 1.075, 0.900

COC(=O)C(=O)CC(C)(C)C, C8H14O3

25
COC(=O)C(=O)CC(C)(C)C C8H14O3
H -3.1105 0.4275 3.2713
O -1.3982 1.9324 -0.5687
H 0.8193 -2.2546 -0.8437
C 2.6445 -0.2762 -0.9034
C 1.1268 -0.1197 -0.8860
H 1.0873 0.9421 -2.7768
C 0.4989 -1.3760 -0.2832
H -4.2109 -0.4085 2.1386
H 3.0307 -0.4487 0.1018
H 3.1246 0.6168 -1.3052
C 0.6184 0.0742 -2.3118
C 0.7970 1.1256 -0.0296
H -2.6825 -1.1788 2.6565
C -1.2741 0.6301 1.4180
H 2.9313 -1.1238 -1.5271
C -3.1778 -0.2413 2.4178
H 0.7939 -1.5063 0.7584
H -0.4606 0.2239 -2.3386
H 1.2772 1.0291 0.9435
H 1.1715 2.0151 -0.5357
O -0.6250 0.3993 2.4075
H 0.8558 -0.8038 -2.9138
H -0.5918 -1.3432 -0.3299
O -2.5653 0.3622 1.2703
C -0.6803 1.3027 0.1700

Rotational constants (GHz): 1.968, 0.666, 0.611

COC(=O)C(=O)CCC(C)=O, C7H10O4

21
COC(=O)C(=O)CCC(C)=O C7H10O4
O -0.2318 -0.4301 -1.3224
H -0.6564 -3.6961 0.2375
H -1.7980 -1.0619 2.1221
C -0.2270 0.4709 -0.5220
C -0.0679 -1.9579 1.2963
H -1.1972 -3.6772 1.9089
C 0.3954 1.8303 -0.8666
O 1.0590 1.8035 -2.0131
O 1.0555 -1.5252 1.4268
H 2.1619 2.8718 -3.3163
C 1.6608 3.0541 -2.3738
H -1.9372 -1.4273 0.4139
H 0.8969 3.8193 -2.4815
H -0.1183 0.7641 1.5695
C -1.2607 -1.0298 1.1710
O 0.2665 2.7948 -0.1546
C -0.3617 -3.4316 1.2537
H -1.6877 1.0779 0.8765
H 2.3702 3.3607 -1.6099
C -0.8424 0.3875 0.8482
H 0.5200 -3.9978 1.5356

Rotational constants (GHz): 2.685, 0.529, 0.504